**Computed electron affinities of radicals (isolated molecules, 298.15 K, ±0.5 kcal/mol)**

radical	anion	electron affinity (kcal/mol)
[CH2]C(=O)OCC(=O)NCC(C)C	[CH2-]C(=O)OCC(=O)NCC(C)C	55.1
CC(=O)O[CH]C(=O)NCC(C)C	CC(=O)O[CH-]C(=O)NCC(C)C	36.6
CC(=O)OCC(=O)[N]CC(C)C	CC(=O)OCC(=O)[N-]CC(C)C	69.2